Bonds broken and formed (calculated, isolated molecules, 298.15 K, bond dissociation enthalpies in kcal/mol, ±0.6 kcal/mol)

COC(=O)C(C)=CF + N (ammonia) -> NF + C=C(C)C(=O)OC
Broken: F-C in COC(=O)C(C)=CF 124.9, N-H in N (ammonia) 107.2
Formed: F-N in NF 69.7, C-H in C=C(C)C(=O)OC 112.0
ΔH = 232.1 - 181.7 = 50.4 kcal/mol

COC(=O)C(C)=Cc1ccccc1 + [H][H] (hydrogen) -> CC=Cc1ccccc1 + COC=O (methyl formate)
Broken: C-C in COC(=O)C(C)=Cc1ccccc1 101.6, H-H in [H][H] (hydrogen) 104.1
Formed: C-H in CC=Cc1ccccc1 107.8, C-H in COC=O (methyl formate) 99.4
ΔH = 205.7 - 207.2 = -1.5 kcal/mol

COC(=O)C=C(C)c1ccc(OC)cc1 + O (water) -> CO (methanol) + COc1ccc(C(C)=CC(=O)O)cc1
Broken: C-O in COC(=O)C=C(C)c1ccc(OC)cc1 86.6, O-H in O (water) 118.6
Formed: C-O in CO (methanol) 91.8, O-H in COc1ccc(C(C)=CC(=O)O)cc1 108.6
ΔH = 205.2 - 200.4 = 4.8 kcal/mol